## Geometry, calculated (gas phase, Å, at the energy minimum)

28
C11H14O3
C 3.069 1.735 0.118
H -4.931 -2.865 2.301
C 1.862 1.454 -0.392
H -3.244 -3.132 -0.659
C -2.255 -1.248 -0.414
H -6.374 -2.533 1.320
H 1.469 2.062 -1.202
C -0.197 0.099 -0.413
O -4.977 -0.840 0.066
H 3.984 3.652 0.409
H -2.671 -2.836 0.965
O 5.845 1.407 -0.353
H -5.263 -3.866 0.898
C 5.337 2.457 -0.643
O 6.013 3.446 -1.266
C -5.337 -2.851 1.288
H -0.593 0.712 -1.216
C -1.036 -0.976 0.073
C 3.917 2.869 -0.352
H 3.501 3.343 -1.241
H 3.471 1.122 0.916
H -2.663 -0.637 -1.210
C -3.121 -2.348 0.098
H -0.638 -1.580 0.883
C -4.529 -1.896 0.449
H 6.913 3.121 -1.390
C 1.026 0.371 0.082
H 1.421 -0.242 0.885
SMILES: CC(=O)C/C=C/C=C/C=C/CC(=O)O

28
C11H14O3
O -5.369 0.067 -2.462
H -4.163 -1.029 -0.361
H 1.299 -1.620 -0.501
O 5.064 0.993 2.412
H 2.030 1.336 3.143
C -4.635 -1.063 -2.397
H -3.158 0.014 -1.332
C -2.595 -2.077 -1.382
H 3.308 -0.393 0.212
H 0.806 1.370 0.199
C 2.715 0.507 0.333
C 3.011 1.760 3.355
H 2.778 2.583 0.817
H -0.669 -2.843 -1.187
H -2.974 -3.035 -1.712
C 0.705 -0.720 -0.372
H 3.399 1.371 4.291
H -6.018 -0.073 -3.163
C 3.446 1.721 0.820
C -1.291 -1.961 -1.085
H 2.887 2.841 3.431
C 1.398 0.468 0.077
O -4.827 -2.003 -3.120
C -0.616 -0.762 -0.635
H 4.310 1.926 0.189
C -3.605 -0.977 -1.301
H -1.196 0.144 -0.498
C 3.961 1.455 2.228
SMILES: CC(=O)C/C=C/C=C/C=C\CC(=O)O